**Conformers of CO[C@H]1CO[C@H](C=O)C1 (computed, isolated molecules, atoms numbered as in the SMILES, hydrogens last, ±0.4 kJ/mol)**

conformer,shape,relative energy (kJ/mol)
1,C1-O2-C3-C4 169°; O5-C6-C7-O8 154°,0.0
2,C1-O2-C3-C4 79°; O5-C6-C7-O8 -151°,2.6
3,C1-O2-C3-C4 175°; O5-C6-C7-O8 -152°,3.4
4,C1-O2-C3-C4 71°; O5-C6-C7-O8 -153°,5.3
5,C1-O2-C3-C4 78°; O5-C6-C7-O8 -15°,9.1